A relaxed molecule: calculated positions (Å); atoms in the order of the SMILES, hydrogens last

C=C(C)C(=O)CC(=O)c1cccs1

Angles: C1–C2–C3 123°, C1–C2–C4 121°, C3–C2–C4 116°, C2–C4–O5 120°, C2–C4–C6 120°, O5–C4–C6 120°, C4–C6–C7 113°, C6–C7–O8 121°, C6–C7–C9 117°, O8–C7–C9 121°, C7–C9–C10 129°, C7–C9–S13 119°, C10–C9–S13 112°, C9–C10–C11 112°, C10–C11–C12 112°, C11–C12–S13 113°, C9–S13–C12 91°

23
C=C(C)C(=O)CC(=O)c1cccs1
C 2.681 0.258 0.709
C 1.653 -0.228 1.418
C 1.758 -1.432 2.301
C 0.312 0.409 1.359
O -0.608 -0.041 2.015
C 0.089 1.626 0.469
C 0.104 1.289 -1.015
O 0.998 1.680 -1.742
C -0.998 0.473 -1.529
C -2.092 -0.029 -0.860
C -2.937 -0.785 -1.705
C -2.465 -0.838 -2.991
S -1.007 0.020 -3.188
H 2.587 1.116 0.061
H 3.649 -0.222 0.754
H 1.055 -2.200 1.983
H 1.498 -1.178 3.328
H 2.767 -1.837 2.276
H 0.859 2.375 0.634
H -0.881 2.035 0.744
H -2.264 0.126 0.194
H -3.846 -1.267 -1.381
H -2.910 -1.345 -3.831